Computed vibrations (gas phase, harmonic)

CS[C@@H]1CCC[C@H]1S(=O)(=O)N[C@H]1COCN1, C9H18N2O3S2

Harmonic vibrations (cm^-1): 30, 31, 45, 62, 76, 92, 130, 146, 159, 172, 188, 254, 263, 280, 281, 343, 351, 378, 423, 504, 515, 554, 571, 620, 649, 682, 716, 729, 748, 828, 849, 880, 882, 906, 933, 938, 946, 954, 964, 977, 991, 1001, 1042, 1064, 1078, 1088, 1106, 1124, 1132, 1151, 1173, 1186, 1191, 1225, 1249, 1259, 1279, 1292, 1295, 1307, 1323, 1339, 1352, 1356, 1359, 1366, 1372, 1391, 1413, 1425, 1472, 1475, 1485, 1490, 1498, 1510, 1511, 1534, 3030, 3043, 3046, 3051, 3053, 3062, 3063, 3065, 3067, 3110, 3117, 3131, 3135, 3147, 3147, 3152, 3551, 3573
Zero-point energy: 179.4 kcal/mol
Entropy at 298.15 K (vibrations below 60 cm^-1 counted as 60): 551.6 J/(mol K)
Rotational constants (GHz): 0.648, 0.311, 0.240

C1C[C@@H]2C[C@@H]3CCOCC[C@@H]3CC[C@@H]2CN1, C14H25NO

Harmonic vibrations (cm^-1): 14, 65, 91, 138, 164, 176, 222, 265, 276, 279, 311, 338, 351, 379, 394, 420, 456, 489, 524, 557, 560, 599, 645, 656, 729, 771, 794, 824, 844, 855, 866, 895, 910, 937, 941, 957, 972, 976, 1000, 1018, 1039, 1059, 1069, 1075, 1090, 1092, 1113, 1121, 1133, 1149, 1159, 1178, 1181, 1206, 1220, 1246, 1257, 1258, 1268, 1270, 1274, 1293, 1306, 1313, 1324, 1345, 1350, 1360, 1362, 1366, 1372, 1382, 1385, 1385, 1392, 1396, 1399, 1405, 1416, 1422, 1425, 1477, 1482, 1486, 1490, 1494, 1498, 1501, 1504, 1507, 1524, 1533, 2982, 2987, 2993, 3008, 3010, 3015, 3016, 3020, 3022, 3029, 3034, 3036, 3040, 3045, 3052, 3058, 3059, 3069, 3073, 3076, 3082, 3084, 3094, 3102, 3515
Zero-point energy: 239.5 kcal/mol
Entropy at 298.15 K (vibrations below 60 cm^-1 counted as 60): 486.8 J/(mol K)
Rotational constants (GHz): 1.233, 0.295, 0.268

C1C[C@@H]2C[C@@H]3CCOCC[C@@H]3CC[C@H]2CN1, C14H25NO

Harmonic vibrations (cm^-1): 35, 80, 112, 145, 173, 192, 228, 254, 262, 291, 326, 333, 344, 367, 384, 403, 451, 473, 481, 520, 544, 550, 579, 676, 738, 773, 806, 829, 856, 864, 881, 901, 919, 926, 959, 964, 986, 999, 1004, 1032, 1039, 1062, 1079, 1084, 1105, 1114, 1118, 1135, 1148, 1154, 1166, 1182, 1190, 1202, 1219, 1229, 1241, 1259, 1268, 1286, 1292, 1298, 1304, 1316, 1319, 1331, 1342, 1353, 1357, 1365, 1381, 1384, 1389, 1392, 1397, 1404, 1410, 1416, 1422, 1429, 1434, 1472, 1480, 1485, 1487, 1493, 1494, 1500, 1504, 1512, 1513, 1520, 2913, 2927, 2963, 2985, 2988, 3003, 3008, 3010, 3013, 3016, 3019, 3019, 3027, 3029, 3056, 3058, 3060, 3062, 3067, 3070, 3076, 3081, 3082, 3093, 3537
Zero-point energy: 239.1 kcal/mol
Entropy at 298.15 K (vibrations below 60 cm^-1 counted as 60): 484.3 J/(mol K)
Rotational constants (GHz): 1.051, 0.320, 0.275

C1C[C@@H]2C[C@@H]3CCOCC[C@H]3CC[C@@H]2CN1, C14H25NO

Harmonic vibrations (cm^-1): 26, 75, 107, 142, 175, 204, 219, 256, 269, 290, 318, 338, 357, 372, 391, 422, 446, 457, 504, 516, 549, 562, 566, 624, 763, 790, 811, 825, 837, 849, 882, 892, 934, 940, 949, 962, 977, 993, 1004, 1023, 1050, 1058, 1063, 1078, 1100, 1104, 1109, 1120, 1136, 1145, 1163, 1172, 1184, 1192, 1204, 1230, 1250, 1252, 1267, 1279, 1302, 1309, 1312, 1318, 1336, 1344, 1347, 1359, 1368, 1373, 1374, 1377, 1384, 1388, 1396, 1400, 1401, 1407, 1414, 1418, 1427, 1476, 1478, 1486, 1487, 1488, 1493, 1497, 1500, 1501, 1505, 1510, 2968, 2980, 2989, 2994, 3001, 3004, 3005, 3011, 3017, 3017, 3022, 3026, 3027, 3033, 3052, 3059, 3062, 3063, 3071, 3072, 3080, 3088, 3092, 3094, 3500
Zero-point energy: 239.1 kcal/mol
Entropy at 298.15 K (vibrations below 60 cm^-1 counted as 60): 484.8 J/(mol K)
Rotational constants (GHz): 1.125, 0.299, 0.265